Conformers, calculated (isolated molecules, atoms numbered as in the SMILES, hydrogens last, from a machine-learned potential, ±0.4 kJ/mol):

NC(=O)/C=C/[C@H]1C[C@H]1C1CCC1

| conformer | shape | relative energy (kJ/mol) |
| --- | --- | --- |
| 1 | H13-N1-C2-O3 -171°; N1-C2-C4-C5 179°; C4-C5-C6-C7 148°; C7-C8-C9-C10 -101° | 0.00 |
| 2 | H13-N1-C2-O3 -169°; N1-C2-C4-C5 -177°; C4-C5-C6-C7 10°; C7-C8-C9-C10 -95° | 5.17 |
| 3 | H13-N1-C2-O3 178°; N1-C2-C4-C5 -180°; C4-C5-C6-C7 10°; C7-C8-C9-C10 -97° | 9.98 |
| 4 | H13-N1-C2-O3 158°; N1-C2-C4-C5 -21°; C4-C5-C6-C7 12°; C7-C8-C9-C10 -95° | 10.21 |

NC(=O)/C=C\[C@H]1C[C@@H]1CC(=O)O

| conformer | shape | relative energy (kJ/mol) |
| --- | --- | --- |
| 1 | H13-N1-C2-O3 -177°; N1-C2-C4-C5 -164°; C4-C5-C6-C7 172°; C7-C8-C9-C10 -164°; C8-C9-C10-O11 -120°; hydrogen bond O12-H···O3 1.86 Å | 0.00 |
| 2 | H13-N1-C2-O3 169°; N1-C2-C4-C5 175°; C4-C5-C6-C7 147°; C7-C8-C9-C10 -157°; C8-C9-C10-O11 -15° | 4.12 |
| 3 | H13-N1-C2-O3 -6°; N1-C2-C4-C5 -177°; C4-C5-C6-C7 149°; C7-C8-C9-C10 89°; C8-C9-C10-O11 12° | 4.17 |
| 4 | H13-N1-C2-O3 -176°; N1-C2-C4-C5 -171°; C4-C5-C6-C7 -170°; C7-C8-C9-C10 -43°; C8-C9-C10-O11 100°; hydrogen bond O12-H···O3 1.84 Å | 7.12 |

NC(=O)/C=C\[C@H]1C[C@@H]1CCl

| conformer | shape | relative energy (kJ/mol) |
| --- | --- | --- |
| 1 | H11-N1-C2-O3 -171°; N1-C2-C4-C5 -176°; C4-C5-C6-C7 149°; C7-C8-C9-Cl10 83° | 0.00 |
| 2 | H11-N1-C2-O3 8°; N1-C2-C4-C5 174°; C4-C5-C6-C7 144°; C7-C8-C9-Cl10 -153° | 2.01 |
| 3 | H11-N1-C2-O3 -162°; N1-C2-C4-C5 35°; C4-C5-C6-C7 165°; C7-C8-C9-Cl10 -147° | 2.64 |
| 4 | H11-N1-C2-O3 -8°; N1-C2-C4-C5 -174°; C4-C5-C6-C7 148°; C7-C8-C9-Cl10 -33° | 7.12 |

NC(=O)/C=C/[C@H]1C[C@H]1F

| conformer | shape | relative energy (kJ/mol) |
| --- | --- | --- |
| 1 | H10-N1-C2-O3 7°; N1-C2-C4-C5 -179°; C4-C5-C6-C7 144° | 0.00 |
| 2 | H10-N1-C2-O3 157°; N1-C2-C4-C5 -20°; C4-C5-C6-C7 142° | 3.03 |
| 3 | H10-N1-C2-O3 -159°; N1-C2-C4-C5 17°; C4-C5-C6-C7 143° | 4.65 |
| 4 | H10-N1-C2-O3 -7°; N1-C2-C4-C5 180°; C4-C5-C6-C7 -94° | 7.59 |
| 5 | H10-N1-C2-O3 -157°; N1-C2-C4-C5 26°; C4-C5-C6-C7 23° | 10.60 |

17
NC(=O)/C=C/[C@H]1C[C@H]1F conformer 1, 0.00 kJ/mol
N 1.0932 -2.3423 2.4399
C 1.1800 -1.7439 1.2172
O 2.0235 -2.0638 0.4007
C 0.1542 -0.6993 0.9690
C 0.1279 -0.0488 -0.1966
C -0.8358 1.0056 -0.5246
C -0.3577 2.1873 -1.3698
C -1.2772 1.1846 -1.9474
F -0.7655 0.3300 -2.8793
H 1.8185 -2.9869 2.6945
H 0.4931 -1.9809 3.1549
H -0.5652 -0.4784 1.7490
H 0.8663 -0.3193 -0.9427
H -1.5817 1.2177 0.2289
H -0.7335 3.1712 -1.1376
H 0.6677 2.1373 -1.7035
H -2.3079 1.4297 -2.1528

17
NC(=O)/C=C/[C@H]1C[C@H]1F conformer 2, 3.03 kJ/mol
N 0.6828 2.7811 0.7706
C 1.5778 1.7916 1.0775
O 2.5337 1.9875 1.8054
C 1.3049 0.4451 0.5189
C 0.1113 0.0279 0.0858
C -0.1455 -1.3296 -0.4117
C -1.4833 -1.9847 -0.0714
C -1.2054 -1.5346 -1.4519
F -1.8716 -0.4255 -1.8938
H 0.1285 2.7039 -0.0614
H 0.9506 3.7059 1.0575
H 2.1558 -0.2223 0.5469
H -0.7413 0.6964 0.1131
H 0.7160 -1.9790 -0.4746
H -2.1712 -1.3773 0.4976
H -1.5013 -3.0422 0.1393
H -1.0417 -2.2444 -2.2478

17
NC(=O)/C=C/[C@H]1C[C@H]1F conformer 3, 4.65 kJ/mol
N 0.6502 -1.7565 2.3157
C 1.5722 -0.8199 1.9369
O 2.5668 -0.5889 2.6003
C 1.2908 -0.0564 0.6973
C 0.0966 0.0420 0.1046
C -0.1429 0.8501 -1.0981
C -1.1063 0.3211 -2.1599
C -1.4915 1.4684 -1.3100
F -2.4407 1.2404 -0.3546
H 0.0305 -2.1516 1.6347
H 0.9175 -2.3392 3.0887
H 2.1465 0.4872 0.3198
H -0.7670 -0.4608 0.5244
H 0.7022 1.4232 -1.4522
H -1.5886 -0.6182 -1.9337
H -0.8718 0.4936 -3.1983
H -1.5644 2.4655 -1.7157

17
NC(=O)/C=C/[C@H]1C[C@H]1F conformer 4, 7.59 kJ/mol
N -2.5259 2.1617 -0.2678
C -1.5633 1.6940 0.5757
O -1.5285 2.0025 1.7528
C -0.5601 0.8069 -0.0727
C 0.4339 0.2999 0.6590
C 1.5105 -0.5952 0.1903
C 1.3365 -2.1062 0.3320
C 1.4156 -1.4748 -1.0099
F 0.2752 -1.4619 -1.7665
H -3.2786 2.6923 0.1302
H -2.6253 1.7962 -1.1947
H -0.6584 0.5883 -1.1264
H 0.4602 0.5770 1.7077
H 2.5084 -0.2319 0.4020
H 0.3497 -2.4257 0.6322
H 2.1604 -2.7070 0.6838
H 2.2897 -1.6160 -1.6276

NC(=O)/C=C\[C@H]1C[C@H]1F

| conformer | shape | relative energy (kJ/mol) |
| --- | --- | --- |
| 1 | H10-N1-C2-O3 7°; N1-C2-C4-C5 179°; C4-C5-C6-C7 140° | 0.00 |
| 2 | H10-N1-C2-O3 12°; N1-C2-C4-C5 -33°; C4-C5-C6-C7 129° | 10.89 |
| 3 | H10-N1-C2-O3 -6°; N1-C2-C4-C5 -81°; C4-C5-C6-C7 0° | 23.45 |
| 4 | H10-N1-C2-O3 7°; N1-C2-C4-C5 -29°; C4-C5-C6-C7 -129° | 24.69 |

17
NC(=O)/C=C\[C@H]1C[C@H]1F conformer 1, 0.00 kJ/mol
N 1.8723 -2.0765 -1.9137
C 0.8959 -1.4878 -1.1648
O -0.1610 -2.0547 -0.9423
C 1.2636 -0.1449 -0.6540
C 0.4758 0.6471 0.0870
C -0.8875 0.3631 0.5438
C -1.2514 0.7949 1.9681
C -1.8041 1.5205 0.8073
F -1.3218 2.7810 0.5782
H 1.6542 -2.9487 -2.3590
H 2.6859 -1.5714 -2.2051
H 2.2531 0.2153 -0.9055
H 0.8790 1.6080 0.3854
H -1.3365 -0.5429 0.1735
H -0.4774 1.3083 2.5189
H -1.8947 0.1494 2.5448
H -2.8455 1.4394 0.5374

17
NC(=O)/C=C\[C@H]1C[C@H]1F conformer 2, 10.89 kJ/mol
N -0.5490 1.3231 -1.8681
C 0.2188 2.1170 -1.0553
O 0.1990 3.3303 -1.1367
C 1.0763 1.4276 -0.0558
C 0.8197 0.2879 0.5998
C -0.3870 -0.5497 0.4956
C -0.2099 -2.0520 0.2441
C -0.6528 -1.5609 1.5672
F 0.2459 -1.6467 2.5919
H -0.9776 1.7948 -2.6457
H -0.2773 0.3669 -2.0059
H 1.9732 1.9813 0.1829
H 1.5562 -0.0506 1.3184
H -1.2611 -0.0908 0.0595
H 0.8098 -2.4031 0.1901
H -0.9203 -2.5572 -0.3919
H -1.6638 -1.7179 1.9098

17
NC(=O)/C=C\[C@H]1C[C@H]1F conformer 3, 23.45 kJ/mol
N 0.8271 0.5450 -1.9722
C -0.4123 0.0003 -1.8587
O -0.8055 -0.9042 -2.5705
C -1.3102 0.6589 -0.8573
C -1.3414 0.4955 0.4669
C -0.4910 -0.3297 1.3547
C 0.6593 -1.2048 0.8980
C 0.9350 0.0463 1.6457
F 1.4622 1.0949 0.9351
H 1.4689 0.1137 -2.6133
H 1.1786 1.1520 -1.2541
H -2.0557 1.3007 -1.3095
H -2.1133 1.0404 0.9977
H -1.0213 -0.6954 2.2233
H 0.9091 -1.2054 -0.1500
H 0.8011 -2.1454 1.4072
H 1.3094 0.0373 2.6570

17
NC(=O)/C=C\[C@H]1C[C@H]1F conformer 4, 24.69 kJ/mol
N -0.2876 -2.1327 -0.0180
C 0.4455 -1.7776 1.0733
O 1.2857 -2.5147 1.5552
C 0.1793 -0.4442 1.6807
C -0.2663 0.6715 1.0926
C -0.6326 0.8577 -0.3362
C -0.0271 2.0273 -1.0923
C 0.3727 0.6341 -1.4215
F 1.6233 0.2473 -1.0495
H -0.1795 -3.0740 -0.3493
H -1.0986 -1.6128 -0.2893
H 0.4536 -0.4094 2.7260
H -0.3566 1.5537 1.7161
H -1.6586 0.6192 -0.5951
H 0.7108 2.6014 -0.5507
H -0.6361 2.5785 -1.7913
H 0.0720 0.1745 -2.3508

NC(=O)/C=C\[C@H]1C[C@@H]1F

| conformer | shape | relative energy (kJ/mol) |
| --- | --- | --- |
| 1 | H10-N1-C2-O3 -173°; N1-C2-C4-C5 179°; C4-C5-C6-C7 145° | 0.00 |
| 2 | H10-N1-C2-O3 -10°; N1-C2-C4-C5 35°; C4-C5-C6-C7 158° | 7.28 |
| 3 | H10-N1-C2-O3 5°; N1-C2-C4-C5 171°; C4-C5-C6-C7 -35° | 7.65 |
| 4 | H10-N1-C2-O3 -176°; N1-C2-C4-C5 -26°; C4-C5-C6-C7 -124° | 12.30 |

17
NC(=O)/C=C\[C@H]1C[C@@H]1F conformer 1, 0.00 kJ/mol
N 1.0611 2.3803 -2.1741
C 0.8247 1.5769 -1.0980
O 1.3941 1.7537 -0.0349
C -0.1542 0.4937 -1.3640
C -0.5387 -0.4339 -0.4761
C -0.0889 -0.5925 0.9098
C -1.0989 -1.0760 1.9526
C -0.0281 -1.9763 1.4796
F 0.9972 -2.2457 2.3381
H 0.5230 2.3091 -3.0150
H 1.6612 3.1733 -2.0420
H -0.5863 0.4606 -2.3562
H -1.2731 -1.1592 -0.8144
H 0.6620 0.0942 1.2638
H -2.1123 -1.2724 1.6356
H -0.9831 -0.6600 2.9409
H -0.2598 -2.8258 0.8541

17
NC(=O)/C=C\[C@H]1C[C@@H]1F conformer 2, 7.28 kJ/mol
N 1.4327 1.3208 1.3367
C 0.7116 2.1999 0.5763
O 0.5499 3.3594 0.9069
C 0.1143 1.6751 -0.6813
C -0.3853 0.4525 -0.9043
C -0.4616 -0.6803 0.0327
C -1.4896 -1.7804 -0.2076
C -0.0538 -2.0444 -0.4376
F 0.6000 -2.8373 0.4625
H 1.9504 1.7253 2.0974
H 1.8004 0.4870 0.9170
H 0.0304 2.4268 -1.4533
H -0.8163 0.2701 -1.8838
H -0.2469 -0.4850 1.0724
H -2.1358 -1.6951 -1.0686
H -1.9293 -2.2201 0.6736
H 0.3289 -2.1742 -1.4390

17
NC(=O)/C=C\[C@H]1C[C@@H]1F conformer 3, 7.65 kJ/mol
N -1.0774 -0.1671 2.8266
C -0.6077 0.0995 1.5763
O -1.0230 1.0486 0.9322
C 0.4424 -0.8390 1.1202
C 0.9840 -0.9422 -0.1050
C 0.7563 -0.2422 -1.3814
C -0.5865 0.2730 -1.9068
C 0.4868 1.2236 -1.5600
F 1.1610 1.8178 -2.5935
H -1.8328 0.3960 3.1710
H -0.8276 -1.0032 3.3173
H 0.8152 -1.5241 1.8718
H 1.7443 -1.7115 -0.1864
H 1.3814 -0.6213 -2.1773
H -1.4369 0.2393 -1.2478
H -0.7620 0.0891 -2.9555
H 0.3825 1.8636 -0.7018

17
NC(=O)/C=C\[C@H]1C[C@@H]1F conformer 4, 12.30 kJ/mol
N -0.0529 -0.9449 -1.9170
C -1.3223 -0.6003 -1.5843
O -2.2895 -1.2168 -1.9986
C -1.5288 0.5936 -0.7151
C -0.7049 1.1509 0.1805
C 0.6721 0.7284 0.5432
C 1.0102 0.4146 1.9934
C 0.9725 -0.6648 0.9770
F 2.1680 -1.1945 0.5715
H 0.7499 -0.4870 -1.5334
H 0.0700 -1.7707 -2.4737
H -2.5240 1.0007 -0.8291
H -1.0814 2.0114 0.7230
H 1.4803 1.2173 0.0107
H 0.2103 0.4458 2.7182
H 1.9828 0.7219 2.3444
H 0.1877 -1.4056 0.9891